# Reaction enthalpies from bond strengths (calculated, gas phase, 298.15 K, bond dissociation enthalpies in kcal/mol, ±0.5 kcal/mol)

CS(=O)(=O)C(=O)C1CC1 + OO → CS(=O)(=O)O + O=C(O)C1CC1; broken S-C in CS(=O)(=O)C(=O)C1CC1 59.9, O-O in OO 50.1; formed S-O in CS(=O)(=O)O 90.4, C-O in O=C(O)C1CC1 109.6; ΔH 110.0 - 200.0 = -90.0 kcal/mol

CSC(=O)C1CC1 + C → CC(=O)C1CC1 + CS; broken C-S in CSC(=O)C1CC1 75.9, C-H in C 104.7; formed C-C in CC(=O)C1CC1 85.2, S-H in CS 86.1; ΔH 180.6 - 171.3 = 9.3 kcal/mol

N#CCC(=O)C1CC1 + Cl → N#CCC(=O)C1CC1Cl + [H][H]; broken C-H in N#CCC(=O)C1CC1 109.7, Cl-H in Cl 103.0; formed C-Cl in N#CCC(=O)C1CC1Cl 91.2, H-H in [H][H] 104.1; ΔH 212.7 - 195.3 = 17.4 kcal/mol